Geometry, calculated (isolated molecules, Å, at the energy minimum)

CCN1CCO[C@H](O)C1, C6H13NO2

Rotational constants (GHz): 2.968, 1.156, 1.002

22
CCN1CCO[C@H](O)C1
C 1.260 2.262 0.828
C 0.588 1.610 -0.367
N 0.248 0.210 -0.135
C -0.820 0.054 0.850
C -1.087 -1.420 1.083
O -1.378 -2.099 -0.128
C -0.364 -1.912 -1.091
O 0.855 -2.474 -0.700
C -0.187 -0.429 -1.371
H 1.592 3.265 0.564
H 2.126 1.680 1.137
H 0.586 2.354 1.677
H -0.309 2.180 -0.654
H 1.268 1.634 -1.219
H -0.522 0.511 1.792
H -1.739 0.549 0.498
H -1.956 -1.553 1.722
H -0.223 -1.881 1.569
H -0.706 -2.452 -1.970
H 1.323 -1.786 -0.212
H -1.135 -0.009 -1.738
H 0.579 -0.292 -2.134

CCN1CCO[C@H](OC(C)=O)C1, C8H15NO3

Rotational constants (GHz): 1.218, 0.710, 0.532

27
CCN1CCO[C@H](OC(C)=O)C1
C -2.695 -1.132 -0.543
C -2.244 -0.523 0.772
N -0.917 0.073 0.701
C -0.623 0.815 1.917
C 0.736 1.464 1.796
O 1.753 0.485 1.579
C 1.494 -0.312 0.478
O 1.649 0.521 -0.690
C 1.907 -0.117 -1.842
C 2.086 0.860 -2.965
O 1.982 -1.317 -1.941
C 0.112 -0.936 0.512
H -2.642 -0.391 -1.340
H -3.724 -1.476 -0.457
H -2.087 -1.988 -0.829
H -2.286 -1.282 1.572
H -2.935 0.273 1.054
H -0.637 0.156 2.802
H -1.381 1.587 2.055
H 1.011 1.972 2.717
H 0.736 2.180 0.972
H 2.257 -1.086 0.451
H 2.912 1.529 -2.737
H 1.187 1.465 -3.066
H 2.282 0.321 -3.885
H -0.044 -1.472 -0.420
H 0.110 -1.670 1.337